## Geometry and vibrations, calculated (isolated molecules, Å, at the energy minimum)

### OCn1ncnn1, C2H4N4O

Vibrational wavenumbers, cm⁻¹: 72, 142, 307, 406, 457, 693, 720, 783, 900, 999, 1021, 1047, 1115, 1154, 1184, 1233, 1316, 1363, 1394, 1416, 1437, 1494, 1508, 3085, 3180, 3297, 3831
Zero-point energy: 50.8 kcal/mol
Entropy at 298.15 K (vibrations below 60 cm^-1 counted as 60): 326.5 J/(mol K)
Rotational constants (GHz): 7.678, 2.121, 1.831

11
OCn1ncnn1 C2H4N4O
C 0.814 -0.528 -1.789
H -1.330 -0.327 1.655
H 1.542 -0.510 -2.578
N -0.128 -0.269 0.008
N 1.019 0.008 -0.596
N -0.402 -1.104 -1.902
H 0.154 2.016 1.221
N -0.992 -0.923 -0.747
H 0.417 -0.105 1.980
O -0.670 1.554 1.395
C -0.425 0.187 1.354

### O=C[C@@H](/C=C/[N+](=O)[O-])c1ccccc1, C10H9NO3

Vibrational wavenumbers, cm⁻¹: 34, 36, 59, 66, 98, 138, 167, 228, 245, 274, 343, 410, 430, 508, 548, 604, 626, 662, 714, 749, 762, 777, 792, 863, 874, 924, 942, 982, 992, 998, 1012, 1017, 1025, 1051, 1084, 1105, 1176, 1203, 1205, 1245, 1286, 1307, 1313, 1340, 1368, 1391, 1415, 1489, 1534, 1591, 1634, 1653, 1711, 1779, 2948, 3006, 3173, 3176, 3192, 3201, 3202, 3212, 3255
Zero-point energy: 108.9 kcal/mol
Entropy at 298.15 K (vibrations below 60 cm^-1 counted as 60): 475.7 J/(mol K)
Rotational constants (GHz): 0.937, 0.453, 0.353

23
O=C[C@@H](/C=C/[N+](=O)[O-])c1ccccc1 C10H9NO3
H -0.481 1.597 1.067
H -1.302 -1.843 -0.164
C 1.490 1.150 1.789
C -0.413 0.470 -2.056
C 2.272 -1.092 1.395
O -3.273 0.386 0.562
H -2.369 -0.195 -1.872
C -1.396 -0.134 -1.403
C 0.070 -0.438 0.647
C 1.068 -1.401 0.770
C 0.288 0.840 1.164
H 0.597 0.626 -1.717
H 3.419 0.424 2.390
C -1.235 -0.754 -0.048
H 0.906 -2.394 0.370
C -2.392 -0.377 0.864
O -1.742 0.899 -3.902
C 2.484 0.183 1.904
H 1.649 2.143 2.183
N -0.642 1.023 -3.385
H -2.360 -0.854 1.858
H 3.042 -1.845 1.480
O 0.319 1.584 -3.896

### O=C[C@@H](/C=C\[N+](=O)[O-])c1ccccc1, C10H9NO3

Vibrational wavenumbers, cm⁻¹: 19, 36, 65, 70, 106, 158, 199, 210, 271, 340, 360, 404, 410, 527, 563, 583, 625, 695, 712, 714, 762, 782, 818, 838, 862, 923, 934, 952, 991, 994, 1010, 1020, 1035, 1051, 1104, 1112, 1175, 1203, 1205, 1241, 1250, 1301, 1335, 1369, 1381, 1402, 1417, 1489, 1531, 1584, 1633, 1648, 1704, 1775, 2957, 3104, 3171, 3177, 3186, 3196, 3204, 3212, 3256
Zero-point energy: 109.2 kcal/mol
Entropy at 298.15 K (vibrations below 60 cm^-1 counted as 60): 468.9 J/(mol K)
Rotational constants (GHz): 0.912, 0.522, 0.383

23
O=C[C@@H](/C=C\[N+](=O)[O-])c1ccccc1 C10H9NO3
C 0.614 -0.967 -1.192
H -0.507 -0.988 2.008
H -1.110 1.668 1.686
C 1.786 -2.617 0.118
H 0.187 3.556 0.991
H -1.298 0.769 -1.211
C 1.571 -1.971 -1.094
C -0.772 1.685 0.657
O 1.048 4.082 -1.155
C 0.079 -1.259 1.138
C -1.178 0.500 -0.163
H 0.459 -0.451 -2.129
O -3.072 0.300 1.321
C -0.055 2.753 0.316
C -2.497 -0.066 0.326
C -0.135 -0.604 -0.076
H -2.896 -0.885 -0.295
N 0.489 3.004 -1.007
H 1.197 -2.761 2.179
C 1.037 -2.260 1.235
H 2.531 -3.396 0.192
H 2.151 -2.245 -1.964
O 0.371 2.154 -1.882

### CC(=O)C[C@@H]1CCC=C[C@@H]1CF, C10H15FO

Vibrational wavenumbers, cm⁻¹: 63, 72, 84, 118, 138, 158, 203, 229, 272, 303, 323, 361, 450, 477, 496, 517, 561, 614, 703, 744, 788, 830, 884, 900, 921, 969, 975, 995, 1005, 1016, 1043, 1048, 1083, 1113, 1129, 1153, 1175, 1193, 1234, 1238, 1264, 1282, 1306, 1311, 1361, 1377, 1377, 1386, 1397, 1416, 1426, 1430, 1465, 1476, 1483, 1487, 1498, 1516, 1704, 1774, 3018, 3018, 3022, 3039, 3044, 3052, 3059, 3065, 3074, 3080, 3112, 3116, 3148, 3163, 3171
Zero-point energy: 146.5 kcal/mol
Entropy at 298.15 K (vibrations below 60 cm^-1 counted as 60): 455.0 J/(mol K)
Rotational constants (GHz): 1.568, 0.638, 0.554

27
CC(=O)C[C@@H]1CCC=C[C@@H]1CF C10H15FO
C 0.838 2.702 0.440
H -1.603 -0.752 0.657
H -1.784 -3.283 0.199
H -1.469 0.553 -1.561
H -0.722 -0.645 2.160
H -0.433 1.718 1.880
H 1.645 2.719 1.179
C 0.581 0.079 -1.000
C 1.302 1.279 -1.556
C 1.422 2.444 -0.916
O 1.078 -2.482 0.756
H 0.386 3.695 0.464
H 1.302 0.119 0.993
H -1.116 1.819 0.270
C -0.601 -0.819 1.085
F -1.169 -1.434 -1.656
H 1.746 1.166 -2.539
C -0.187 1.641 0.819
H 1.981 3.245 -1.383
H 1.209 -0.801 -1.152
H -1.744 -3.166 1.952
C -0.672 -0.141 -1.831
C -1.127 -3.327 1.068
H -0.452 -0.029 -2.892
H -0.645 -4.299 1.116
C 0.329 0.239 0.508
C -0.095 -2.240 0.941

### COCSCc1ccccc1, C9H12OS

Vibrational wavenumbers, cm⁻¹: 33, 39, 75, 104, 132, 202, 213, 289, 337, 390, 411, 472, 483, 572, 628, 694, 710, 730, 788, 824, 859, 867, 928, 938, 988, 989, 1006, 1019, 1050, 1097, 1132, 1168, 1179, 1185, 1199, 1216, 1233, 1274, 1314, 1334, 1345, 1363, 1467, 1470, 1483, 1490, 1497, 1521, 1532, 1633, 1653, 3009, 3024, 3067, 3080, 3123, 3124, 3148, 3173, 3175, 3187, 3196, 3208
Zero-point energy: 120.2 kcal/mol
Entropy at 298.15 K (vibrations below 60 cm^-1 counted as 60): 440.5 J/(mol K)
Rotational constants (GHz): 1.941, 0.566, 0.485

23
COCSCc1ccccc1 C9H12OS
C 0.601 0.239 -1.041
H -1.527 -1.927 1.746
H -1.501 2.710 -3.165
H 0.983 -1.966 3.161
C 1.387 -0.727 -0.207
C -0.916 2.021 -2.572
H 1.833 -0.226 0.650
H -0.938 3.258 -0.818
C -0.476 0.822 -3.126
C -0.805 -1.187 1.388
H 0.400 1.676 0.535
C 0.274 -0.064 -2.364
H 0.605 -1.001 -2.791
S 0.393 -2.123 0.406
H -1.303 -0.468 0.744
H -0.617 -1.849 3.931
C -0.598 2.329 -1.255
C 0.211 -1.275 3.503
O -0.246 -0.456 2.444
H -0.719 0.577 -4.150
H 0.619 -0.613 4.260
H 2.183 -1.192 -0.786
C 0.158 1.442 -0.494

### CSSCCl, C2H5ClS2

Vibrational wavenumbers, cm⁻¹: 68, 96, 149, 217, 248, 326, 524, 680, 713, 749, 858, 977, 984, 1172, 1253, 1349, 1437, 1466, 1489, 3053, 3091, 3147, 3171, 3172
Zero-point energy: 43.4 kcal/mol
Entropy at 298.15 K (vibrations below 60 cm^-1 counted as 60): 360.1 J/(mol K)
Rotational constants (GHz): 3.672, 1.615, 1.254

10
CSSCCl C2H5ClS2
Cl 1.818 1.258 -0.289
S -0.436 0.324 1.479
H -0.259 2.276 0.110
H -0.939 -2.211 -1.520
C -0.363 -1.673 -0.768
C 0.423 1.708 0.733
H 0.801 2.319 1.549
H -0.044 -2.363 0.007
H 0.493 -1.193 -1.230
S -1.494 -0.444 -0.073